## Acidities (calculated, gas phase, 298.15 K, machine-learned potential, ±1.9 kJ/mol)

### CCC1CN(C(C)=O)C1

ion formed	atom	deprotonation enthalpy (kJ/mol)
[CH2-]C(=O)N1CC(CC)C1	C	1568.4

### NC(=O)C1CCC(F)C1

ion formed	atom	deprotonation enthalpy (kJ/mol)
[NH-]C(=O)C1CCC(F)C1	N	1489.2
NC(=O)[C-]1CCC(F)C1	C	1553.5

### N=CCCN

ion formed	atom	deprotonation enthalpy (kJ/mol)
N=CCC[NH-]	N	1622.3

### O=CCC=CS

ion formed	atom	deprotonation enthalpy (kJ/mol)
O=CCC=C[S-]	S	1398.6
O=C[CH-]C=CS	C	1438.9

### NC(=O)CC#CCS

ion formed	atom	deprotonation enthalpy (kJ/mol)
NC(=O)CC#CC[S-]	S	1409.5
NC(=O)[CH-]C#CCS	C	1473.2
[NH-]C(=O)CC#CCS	N	1497.1